Bond dissociation enthalpies (calculated, gas phase, 298.15 K, some bonds left out, ±3 kJ/mol)

C#Cc1ccc2cc(Cl)oc2c1:

| bond | radicals formed | bond dissociation enthalpy (kJ/mol) |
| --- | --- | --- |
| C-C | [C]#C + Clc1cc2cc[c]cc2o1 | 586 |
| C-H | [C]#Cc1ccc2cc(Cl)oc2c1 + [H] | 543 |
| C-H | C#Cc1ccc2[c]c(Cl)oc2c1 + [H] | 508 |
| C-H | C#Cc1[c]c2oc(Cl)cc2cc1 + [H] | 488 |
| C-H | C#Cc1[c]cc2cc(Cl)oc2c1 + [H] | 479 |
| C-H | C#Cc1c[c]c2cc(Cl)oc2c1 + [H] | 477 |
| C-Cl | C#Cc1ccc2c[c]oc2c1 + [Cl] | 424 |

NC(=O)CC(=O)ON=CCc1ccccc1:

| bond | radicals formed | bond dissociation enthalpy (kJ/mol) |
| --- | --- | --- |
| N-H | [NH]C(=O)CC(=O)ON=CCc1ccccc1 + [H] | 478 |
| C-H | NC(=O)CC(=O)ON=CCc1cc[c]cc1 + [H] | 473 |
| C-H | NC(=O)CC(=O)ON=CCc1c[c]ccc1 + [H] | 472 |
| C-H | NC(=O)CC(=O)ON=CCc1[c]cccc1 + [H] | 472 |
| C-N | [NH2] + O=[C]CC(=O)ON=CCc1ccccc1 | 423 |
| C-H | NC(=O)[CH]C(=O)ON=CCc1ccccc1 + [H] | 389 |
| C-C | [CH2]C=NOC(=O)CC(N)=O + [c]1ccccc1 | 378 |
| C-C | [CH2]C(N)=O + O=[C]ON=CCc1ccccc1 | 371 |
| C-C | [CH]=NOC(=O)CC(N)=O + [CH2]c1ccccc1 | 359 |
| C-C | N[C]=O + [CH2]C(=O)ON=CCc1ccccc1 | 354 |
| C-H | NC(=O)CC(=O)ON=C[CH]c1ccccc1 + [H] | 334 |
| C-O | NC(=O)C[C]=O + [O]N=CCc1ccccc1 | 314 |
| N-O | NC(=O)CC([O])=O + [N]=CCc1ccccc1 | 224 |

NCc1c(NC(=O)c2cccnc2)ccc2ccc(Cl)nc12:

| bond | radicals formed | bond dissociation enthalpy (kJ/mol) |
| --- | --- | --- |
| C-H | NCc1c(NC(=O)c2cccnc2)ccc2c[c]c(Cl)nc12 + [H] | 481 |
| C-H | NCc1c(NC(=O)c2cccnc2)[c]cc2ccc(Cl)nc12 + [H] | 475 |
| C-N | NCc1[c]ccc2ccc(Cl)nc12 + [NH]C(=O)c1cccnc1 | 474 |
| C-H | NCc1c(NC(=O)c2c[c]cnc2)ccc2ccc(Cl)nc12 + [H] | 474 |
| C-H | NCc1c(NC(=O)c2cccnc2)c[c]c2ccc(Cl)nc12 + [H] | 473 |
| C-H | NCc1c(NC(=O)c2cccnc2)ccc2[c]cc(Cl)nc12 + [H] | 473 |
| C-H | NCc1c(NC(=O)c2[c]ccnc2)ccc2ccc(Cl)nc12 + [H] | 467 |
| C-H | NCc1c(NC(=O)c2cc[c]nc2)ccc2ccc(Cl)nc12 + [H] | 450 |
| C-H | NCc1c(NC(=O)c2[c]nccc2)ccc2ccc(Cl)nc12 + [H] | 441 |
| C-C | [CH2]N + O=C(Nc1[c]c2nc(Cl)ccc2cc1)c1cccnc1 | 435 |
| N-H | [NH]Cc1c(NC(=O)c2cccnc2)ccc2ccc(Cl)nc12 + [H] | 428 |
| C-C | NCc1c(N[C]=O)ccc2ccc(Cl)nc12 + [c]1cccnc1 | 428 |
| N-H | NCc1c([N]C(=O)c2cccnc2)ccc2ccc(Cl)nc12 + [H] | 416 |
| C-Cl | NCc1c(NC(=O)c2cccnc2)ccc2cc[c]nc12 + [Cl] | 387 |
| C-N | [NH]c1ccc2ccc(Cl)nc2c1CN + O=[C]c1cccnc1 | 367 |
| C-H | N[CH]c1c(NC(=O)c2cccnc2)ccc2ccc(Cl)nc12 + [H] | 352 |
| C-N | [NH2] + [CH2]c1c(NC(=O)c2cccnc2)ccc2ccc(Cl)nc12 | 321 |